# Enthalpies of isomers, computed (gas phase, 298.15 K)

## C19H28N2O2 (±0.3 kcal/mol)

isomer	enthalpy above the lowest of these (kcal/mol)
O=C(NC1CCCCC1)N[C@H]1CCCC[C@@H]1Oc1ccccc1	0.6
O=C(NC1CCCCC1)N[C@H]1CCCC[C@H]1Oc1ccccc1	0.0

## C11H16 (±0.2 kcal/mol)

isomer	enthalpy above the lowest of these (kcal/mol)
C=CC[C@H]1C[C@H]1/C=C\C(=C)C	4.6
C=CC[C@H]1C[C@@H]1/C=C\C(=C)C	3.5
C=CC[C@H]1C[C@H]1/C=C/C(=C)C	1.1
C=CC[C@H]1C[C@@H]1/C=C/C(=C)C	0.0

## C5H6F3N3O2 (±0.6 kcal/mol)

isomer	enthalpy above the lowest of these (kcal/mol)
C[C@H](COC(F)(F)F)c1nnno1	50.1
CO[C@H](OC(F)(F)F)c1nnc[nH]1	27.2
O[C@H](Cc1ncn[nH]1)OC(F)(F)F	3.7
N#C[C@](N)(COC(F)(F)F)C(N)=O	2.1
N#C[C@](N)(CC(N)=O)OC(F)(F)F	0.0

## C14H23F2N5O2 (±0.3 kcal/mol)

isomer	enthalpy above the lowest of these (kcal/mol)
CC(C)[C@]1(C(F)F)CCCC[C@@H](C(=O)C[C@@H](O)c2nnn[nH]2)N1	2.5
CC(C)[C@]1(C(F)F)CCCC[C@H](C(=O)C[C@@H](O)c2nnn[nH]2)N1	2.5
CC(C)[C@]1(C(F)F)CCCC[C@@H](C(=O)C[C@H](O)c2nnn[nH]2)N1	1.2
CC(C)[C@]1(C(F)F)CCCC[C@H](C(=O)C[C@H](O)c2nnn[nH]2)N1	0.0

## C10H16N2O4S (±0.3 kcal/mol)

isomer	enthalpy above the lowest of these (kcal/mol)
CCO[C@H]1CCCc2nnoc2[C@H]1S(C)(=O)=O	1.3
CCO[C@H]1CCCc2nnoc2[C@@H]1S(C)(=O)=O	0.0

## C15H15ClN2O4 (±0.9 kcal/mol)

isomer	enthalpy above the lowest of these (kcal/mol)
C=C[C@]1(Cl)C[C@H]2C[C@H]([N+](=O)[O-])[C@@]2(C(=O)Oc2ccccn2)C1	57.4
O=C(c1c(CO)ccc2cccnc12)N(CO)C1(Cl)COC1	0.0

## C10H15FN4O5 (±0.3 kcal/mol)

isomer	enthalpy above the lowest of these (kcal/mol)
C[C@H]1CN(C(=O)NC(N)=O)[C@H](F)[C@H](C(=O)O)CN1C=O	5.0
C[C@H]1CN(C(=O)NC(N)=O)[C@H](F)[C@@H](C(=O)O)CN1C=O	4.0
C[C@H]1CN(C(=O)NC(N)=O)[C@@H](F)[C@H](C(=O)O)CN1C=O	0.9
C[C@H]1CN(C(=O)NC(N)=O)[C@@H](F)[C@@H](C(=O)O)CN1C=O	0.0

## C6H14N2OS (±0.5 kcal/mol)

isomer	enthalpy above the lowest of these (kcal/mol)
CON1CCN(SC)CC1	74.5
CN(C)N1CCO[C@H](S)C1	59.3
CN(/C=C/[S@](C)=O)CCN	55.5
CSN1CCO[C@H](CN)C1	40.4
CO/C(CCN)=N/CSC	33.7
CC(=O)NCSCN(C)C	17.5
CSCC(=O)N(C)CCN	16.3
CSCN(C)C(=O)CCN	14.3
CC[C@H](N)C(=O)NCSC	5.8
CC(C)CNC(=O)[C@H](N)S	2.8
CCCNC(=O)NCSC	2.0
CSNC(=O)NC(C)(C)C	0.0